Reaction enthalpies from bond strengths (calculated, isolated molecules, 298.15 K, bond dissociation enthalpies in kJ/mol, ±2 kJ/mol):

C[Si](C)(C)C=C(Br)C1CC1 + F → FC1CC1 + C[Si](C)(C)C=CBr; broken C-C in C[Si](C)(C)C=C(Br)C1CC1 445, F-H in F 570; formed C-F in FC1CC1 501, C-H in C[Si](C)(C)C=CBr 438; ΔH 1015 - 939 = 76 kJ/mol